**Computed electron affinities of radicals (isolated molecules, 298.15 K, from a machine-learned potential, ±0.02 eV)**

{"radical": "COC(=O)N1CC(C[NH])CC1=O", "anion": "COC(=O)N1CC(C[NH-])CC1=O", "electron_affinity_ev": 1.368}
{"radical": "COC(=O)N1CC([NH])CC1=O", "anion": "COC(=O)N1CC([NH-])CC1=O", "electron_affinity_ev": 1.560}
{"radical": "COC(=O)N1CC(Cc2ccccc2)[CH]C1=O", "anion": "COC(=O)N1CC(Cc2ccccc2)[CH-]C1=O", "electron_affinity_ev": 2.120}
{"radical": "COC(=O)N1CC(c2ccccc2)[CH]C1=O", "anion": "COC(=O)N1CC(c2ccccc2)[CH-]C1=O", "electron_affinity_ev": 2.175}
{"radical": "COC(=O)N1CC(CN)[CH]C1=O", "anion": "COC(=O)N1CC(CN)[CH-]C1=O", "electron_affinity_ev": 2.178}
{"radical": "[CH2]C(=O)OC1CC(=O)N(C(=O)OC)C1", "anion": "[CH2-]C(=O)OC1CC(=O)N(C(=O)OC)C1", "electron_affinity_ev": 2.179}
{"radical": "COC(=O)N1CC(N)[CH]C1=O", "anion": "COC(=O)N1CC(N)[CH-]C1=O", "electron_affinity_ev": 2.190}
{"radical": "COC(=O)N1CC(N(C)C)[CH]C1=O", "anion": "COC(=O)N1CC(N(C)C)[CH-]C1=O", "electron_affinity_ev": 2.221}
{"radical": "COC(=O)N1C[C](C=O)CC1=O", "anion": "COC(=O)N1C[C-](C=O)CC1=O", "electron_affinity_ev": 2.250}
{"radical": "COC(=O)N1CC(CO)[CH]C1=O", "anion": "COC(=O)N1CC(CO)[CH-]C1=O", "electron_affinity_ev": 2.338}
{"radical": "COC(=O)N1CC(C=O)[CH]C1=O", "anion": "COC(=O)N1CC(C=O)[CH-]C1=O", "electron_affinity_ev": 2.372}
{"radical": "COC(=O)N1C[C](S(C)(=O)=O)CC1=O", "anion": "COC(=O)N1C[C-](S(C)(=O)=O)CC1=O", "electron_affinity_ev": 2.489}
{"radical": "COC(=O)N1CC(O)[CH]C1=O", "anion": "COC(=O)N1CC(O)[CH-]C1=O", "electron_affinity_ev": 2.533}
{"radical": "COC(=O)N1CC(C[O])CC1=O", "anion": "COC(=O)N1CC(C[O-])CC1=O", "electron_affinity_ev": 2.540}
{"radical": "COC(=O)N1CC(OC(C)=O)[CH]C1=O", "anion": "COC(=O)N1CC(OC(C)=O)[CH-]C1=O", "electron_affinity_ev": 2.585}
{"radical": "COC(=O)N1CC([O])CC1=O", "anion": "COC(=O)N1CC([O-])CC1=O", "electron_affinity_ev": 2.652}
{"radical": "COC(=O)N1CC(F)[CH]C1=O", "anion": "COC(=O)N1CC(F)[CH-]C1=O", "electron_affinity_ev": 2.654}
{"radical": "[CH2]S(=O)(=O)C1CC(=O)N(C(=O)OC)C1", "anion": "[CH2-]S(=O)(=O)C1CC(=O)N(C(=O)OC)C1", "electron_affinity_ev": 2.813}
{"radical": "COC(=O)N1CC(S(C)(=O)=O)[CH]C1=O", "anion": "COC(=O)N1CC(S(C)(=O)=O)[CH-]C1=O", "electron_affinity_ev": 2.873}